**Tautomeric equilibria (calculated, isolated molecules, 298.15 K, ±2 kJ/mol)**

tautomer A: tautomer B | ΔH (A to B) (kJ/mol) | ΔG (A to B) (kJ/mol) | B at equilibrium (%)
- O=C1C=CC=C(S(=O)(=O)NCF)C1: O=S(=O)(NCF)c1cccc(O)c1 | -73 | -70 | >99